## Bond strengths of COC1CCCC(C#N)C1, calculated (gas phase, 298.15 K, from a machine-learned potential, ±0.02 eV)

bond: radicals formed, bond dissociation enthalpy (eV)
C-O: methyl radical ([CH3]) + N#CC1CCCC([O])C1, 3.666
C-O: methoxy radical (C[O]) + N#CC1C[CH]CCC1, 3.765
C-H: COC1CCC[C](C#N)C1 + hydrogen atom ([H]), 3.938
C-H: [CH2]OC1CCCC(C#N)C1 + hydrogen atom ([H]), 4.147
C-H: CO[C]1CCCC(C#N)C1 + hydrogen atom ([H]), 4.148
C-H: COC1C[CH]CC(C#N)C1 + hydrogen atom ([H]), 4.323
C-H: COC1[CH]CCC(C#N)C1 + hydrogen atom ([H]), 4.327
C-H: COC1CC[CH]C(C#N)C1 + hydrogen atom ([H]), 4.346
C-H: COC1[CH]C(C#N)CCC1 + hydrogen atom ([H]), 4.371
C-C: COC1C[CH]CCC1 + [C]#N, 5.229